Heats of reaction, calculated (isolated molecules, 298.15 K, from a machine-learned potential, ±0.8 kcal/mol)

{"reaction": "CN=C(C[SiH3])Cc1ccc(F)cc1 + water (O) = O=C(C[SiH3])Cc1ccc(F)cc1 + methylamine (CN)", "heat_of_reaction_kcal_per_mol": 0.8, "delta_g_kcal_per_mol": -0.8}
{"reaction": "O=C(C[SiH3])Cc1ccc(F)cc1Cl + hydrogen chloride (Cl) = O=C(C[SiH3])Cc1ccc(F)cc1 + chlorine (ClCl)", "heat_of_reaction_kcal_per_mol": 29.1, "delta_g_kcal_per_mol": 28.4}
{"reaction": "OC(C[SiH3])Cc1ccc(F)cc1 = O=C(C[SiH3])Cc1ccc(F)cc1 + hydrogen ([H][H])", "heat_of_reaction_kcal_per_mol": 13.6, "delta_g_kcal_per_mol": 5.0}
{"reaction": "O=C(C[SiH3])Cc1ccc(F)c(Cl)c1 + hydrogen chloride (Cl) = O=C(C[SiH3])Cc1ccc(F)cc1 + chlorine (ClCl)", "heat_of_reaction_kcal_per_mol": 26.0, "delta_g_kcal_per_mol": 25.8}
{"reaction": "O=C(Cc1ccc(Cl)cc1)CC(O)CO = O=C(Cc1ccc(Cl)cc1)CC1CO1 + water (O)", "heat_of_reaction_kcal_per_mol": 25.2, "delta_g_kcal_per_mol": 13.8}
{"reaction": "N#CC(O)(Cc1ccc(Cl)cc1)CC1CO1 = O=C(Cc1ccc(Cl)cc1)CC1CO1 + hydrogen cyanide (C#N)", "heat_of_reaction_kcal_per_mol": 13.0, "delta_g_kcal_per_mol": 0.9}
{"reaction": "OC(O)(Cc1ccc(Cl)cc1)CC1CO1 = O=C(Cc1ccc(Cl)cc1)CC1CO1 + water (O)", "heat_of_reaction_kcal_per_mol": 8.6, "delta_g_kcal_per_mol": -3.7}
{"reaction": "(2-oxopropyl)oxirane (CC(=O)CC1CO1) + Cc1ccc(Cl)cc1 = O=C(Cc1ccc(Cl)cc1)CC1CO1 + methane (C)", "heat_of_reaction_kcal_per_mol": -3.0, "delta_g_kcal_per_mol": 0.4}
{"reaction": "OC(Cc1ccccc1)CC(F)(F)F = O=C(Cc1ccccc1)CC(F)(F)F + hydrogen ([H][H])", "heat_of_reaction_kcal_per_mol": 17.7, "delta_g_kcal_per_mol": 8.7}
{"reaction": "O=C(Cc1cccc([N+](=O)[O-])c1)CC(F)(F)F + water (O) = O=C(Cc1ccccc1)CC(F)(F)F + nitric acid (O[N+](=O)[O-])", "heat_of_reaction_kcal_per_mol": 29.4, "delta_g_kcal_per_mol": 27.7}
{"reaction": "N#CC(O)(Cc1ccccc1)CC(F)(F)F = O=C(Cc1ccccc1)CC(F)(F)F + hydrogen cyanide (C#N)", "heat_of_reaction_kcal_per_mol": 11.0, "delta_g_kcal_per_mol": -0.7}
{"reaction": "O=C(Cc1ccccc1)C(Cl)C(F)(F)F + hydrogen chloride (Cl) = O=C(Cc1ccccc1)CC(F)(F)F + chlorine (ClCl)", "heat_of_reaction_kcal_per_mol": 22.1, "delta_g_kcal_per_mol": 21.2}
{"reaction": "COC(O)(Cc1ccccc1)Cc1ccccc1 = O=C(Cc1ccccc1)Cc1ccccc1 + methanol (CO)", "heat_of_reaction_kcal_per_mol": 9.8, "delta_g_kcal_per_mol": -3.6}
{"reaction": "O=C(Cc1ccccc1)Cc1ccccc1[N+](=O)[O-] + water (O) = O=C(Cc1ccccc1)Cc1ccccc1 + nitric acid (O[N+](=O)[O-])", "heat_of_reaction_kcal_per_mol": 28.9, "delta_g_kcal_per_mol": 27.1}
{"reaction": "O=C(Cc1ccccc1)C(Cl)c1ccccc1 + hydrogen chloride (Cl) = O=C(Cc1ccccc1)Cc1ccccc1 + chlorine (ClCl)", "heat_of_reaction_kcal_per_mol": 26.9, "delta_g_kcal_per_mol": 26.1}
{"reaction": "O=C(Cc1ccccc1)Cc1ccccc1Cl + hydrogen chloride (Cl) = O=C(Cc1ccccc1)Cc1ccccc1 + chlorine (ClCl)", "heat_of_reaction_kcal_per_mol": 29.9, "delta_g_kcal_per_mol": 29.1}
{"reaction": "O=C(Cc1cc([N+](=O)[O-])cs1)CC1CC1 + water (O) = O=C(Cc1cccs1)CC1CC1 + nitric acid (O[N+](=O)[O-])", "heat_of_reaction_kcal_per_mol": 28.2, "delta_g_kcal_per_mol": 27.0}
{"reaction": "N#CC(O)(Cc1cccs1)CC1CC1 = O=C(Cc1cccs1)CC1CC1 + hydrogen cyanide (C#N)", "heat_of_reaction_kcal_per_mol": 12.9, "delta_g_kcal_per_mol": 1.5}
{"reaction": "ethylcyclopropane (CCC1CC1) + O=CCc1cccs1 = O=C(Cc1cccs1)CC1CC1 + methane (C)", "heat_of_reaction_kcal_per_mol": -10.3, "delta_g_kcal_per_mol": -7.2}
{"reaction": "OC(O)(Cc1cccs1)CC1CC1 = O=C(Cc1cccs1)CC1CC1 + water (O)", "heat_of_reaction_kcal_per_mol": 7.6, "delta_g_kcal_per_mol": -4.3}
{"reaction": "CNC(=O)CC(=O)CBr + water (O) = O=C(O)CC(=O)CBr + methylamine (CN)", "heat_of_reaction_kcal_per_mol": 7.9, "delta_g_kcal_per_mol": 7.4}
{"reaction": "O=C(O)CC(O)CBr = O=C(O)CC(=O)CBr + hydrogen ([H][H])", "heat_of_reaction_kcal_per_mol": 20.0, "delta_g_kcal_per_mol": 10.5}
{"reaction": "O=C(O)CC(=O)C(Cl)Br + hydrogen chloride (Cl) = O=C(O)CC(=O)CBr + chlorine (ClCl)", "heat_of_reaction_kcal_per_mol": 23.2, "delta_g_kcal_per_mol": 22.6}
{"reaction": "O=C(O)CC(CBr)=NO + water (O) = O=C(O)CC(=O)CBr + hydroxylamine (NO)", "heat_of_reaction_kcal_per_mol": 12.9, "delta_g_kcal_per_mol": 11.4}